Conformers (computed, isolated molecules, atoms numbered as in the SMILES, hydrogens last, ±0.1 kcal/mol):

CCOc1ccc(B(O)O)cc1

{"conformer": "1", "shape": "C1-C2-O3-C4 -180°; C2-O3-C4-C5 0°; C6-C7-B8-O9 -2°; C7-B8-O9-H20 0°; C7-B8-O10-H21 -180°", "relative_energy_kcal_per_mol": 0.00}
{"conformer": "2", "shape": "C1-C2-O3-C4 -180°; C2-O3-C4-C5 -1°; C6-C7-B8-O9 180°; C7-B8-O9-H20 180°; C7-B8-O10-H21 -180°", "relative_energy_kcal_per_mol": 2.02}
{"conformer": "3", "shape": "C1-C2-O3-C4 -79°; C2-O3-C4-C5 178°; C6-C7-B8-O9 -179°; C7-B8-O9-H20 -180°; C7-B8-O10-H21 180°", "relative_energy_kcal_per_mol": 3.17}

CCOc1ccc(Br)c(C(C)=O)c1

{"conformer": "1", "shape": "C1-C2-O3-C4 180°; C2-O3-C4-C5 -179°; C7-C9-C10-C11 -36°", "relative_energy_kcal_per_mol": 0.00}
{"conformer": "2", "shape": "C1-C2-O3-C4 -180°; C2-O3-C4-C5 0°; C7-C9-C10-C11 -43°", "relative_energy_kcal_per_mol": 0.76}
{"conformer": "3", "shape": "C1-C2-O3-C4 -79°; C2-O3-C4-C5 179°; C7-C9-C10-C11 -36°", "relative_energy_kcal_per_mol": 1.14}

CCOc1ccc(Br)cc1C(=O)Nc1nn[nH]n1

{"conformer": "1", "shape": "C1-C2-O3-C4 180°; C2-O3-C4-C5 0°; C9-C10-C11-O12 0°; C10-C11-N13-C14 -180°; C11-N13-C14-N15 180°", "relative_energy_kcal_per_mol": 0.00}
{"conformer": "2", "shape": "C1-C2-O3-C4 77°; C2-O3-C4-C5 6°; C9-C10-C11-O12 0°; C10-C11-N13-C14 180°; C11-N13-C14-N15 -178°", "relative_energy_kcal_per_mol": 1.44}
{"conformer": "3", "shape": "C1-C2-O3-C4 -178°; C2-O3-C4-C5 -82°; C9-C10-C11-O12 12°; C10-C11-N13-C14 -175°; C11-N13-C14-N15 164°", "relative_energy_kcal_per_mol": 1.66}
{"conformer": "4", "shape": "C1-C2-O3-C4 -74°; C2-O3-C4-C5 99°; C9-C10-C11-O12 -20°; C10-C11-N13-C14 177°; C11-N13-C14-N15 -165°", "relative_energy_kcal_per_mol": 3.13}

CCOc1ccc(C#N)cn1

{"conformer": "1", "shape": "C1-C2-O3-C4 -180°; C2-O3-C4-C5 180°", "relative_energy_kcal_per_mol": 0.00}
{"conformer": "2", "shape": "C1-C2-O3-C4 -81°; C2-O3-C4-C5 179°", "relative_energy_kcal_per_mol": 0.41}
{"conformer": "3", "shape": "C1-C2-O3-C4 -179°; C2-O3-C4-C5 -1°", "relative_energy_kcal_per_mol": 3.97}